Isomers (calculated, isolated molecules, 298.15 K):

**C14H18 (±0.6 kcal/mol)**

isomer: ΔH relative to the lowest isomer listed (kcal/mol)
c1cc(CC2CC2)cc(C2CCC2)c1: 52.5
c1cc(C2CCC2)ccc1C1CCC1: 50.4
C#CCc1cccc(CC(C)(C)C)c1: 49.2
C=CCCc1cccc(C2CCC2)c1: 46.4
C=Cc1ccc(C(C)C)c(C2CC2)c1: 44.2
C=C(C)Cc1cccc(C2CCC2)c1: 42.5
c1ccc2c(c1)CC[C@H]1CCCC[C@H]21: 1.7
c1ccc2c(c1)C[C@H]1CCCC[C@@H]1C2: 0.0

**C7H11N7 (±0.2 kcal/mol)**

N[C@]1(/N=C\n2cnnn2)CC[C@H]2N[C@H]21: 8.0
N[C@]1(/N=C/n2cnnn2)CC[C@@H]2N[C@@H]21: 0.0

**C6H10O2 (±0.18 kcal/mol)**

CC[C@H](O)/C=C\C=O: 1.7
CC[C@H](O)/C=C/C=O: 0.0

**C12H22N2S (±0.7 kcal/mol)**

C1C[C@H]2CSCCN[C@H]2[C@@H]2CC[C@H]2CN1: 24.7
CC(C)[C@H]1CCC[C@@H]1/N=N/[C@H]1CCCS1: 15.2
N[C@H]1CCNC[C@H]1/C=C/C1CCSCC1: 6.8
C1CCN[C@H]2[C@@H]3CCSC[C@H]3N[C@H]2CC1: 0.0

**C8H12O5S (±0.2 kcal/mol)**

CC(=O)O[C@H]1CC[C@@H](S(C)(=O)=O)C1=O: 1.1
CC(=O)O[C@H]1CC[C@H](S(C)(=O)=O)C1=O: 0.0

**C10H12O2 (±0.2 kcal/mol)**

C#CC[C@H]1CC[C@@H]([C@H]2CO2)C1=O: 0.9
C#CC[C@H]1CC[C@H]([C@H]2CO2)C1=O: 0.5
C#CC[C@H]1CC[C@H]([C@@H]2CO2)C1=O: 0.4
C#CC[C@H]1CC[C@@H]([C@@H]2CO2)C1=O: 0.0

**C11H18N2 (±0.6 kcal/mol)**

CN(C)CCc1cccc(CN)c1: 19.8
CC(C)(C)[C@H]1NCCc2c[nH]cc21: 11.5
NCC(CN)CCc1ccccc1: 10.2
CC(C)(C)CNc1cccc(N)c1: 0.7
CC(C)c1ncc(C(C)(C)C)cn1: 0.2
CC(C)c1cnc(C(C)(C)C)nc1: 0.0

**C9H16N6O4S (±0.9 kcal/mol)**

C[C@H](NS(=O)(=O)[C@@H]1CCCN1)Oc1ncnn1/C=N/O: 42.0
CNc1nn(C(=O)NCCO)c(SCNN)c1C(=O)O: 0.0